Enthalpies of homolysis of CC(=O)CCOC(=O)C=CBr, calculated (isolated molecules, 298.15 K, machine-learned potential, ±0.5 kcal/mol)

bond: radicals formed, enthalpy of homolysis (kcal/mol)
- C-Br: [CH]=CC(=O)OCCC(C)=O + [Br], 81.4
- C-C: [CH2]C(C)=O + [CH2]OC(=O)C=CBr, 83.9
- C-C: C[C]=O + [CH2]COC(=O)C=CBr, 84.4
- C-C: [CH3] + O=[C]CCOC(=O)C=CBr, 85.4
- C-O: [CH2]CC(C)=O + [O]C(=O)C=CBr, 90.7
- C-H: CC(=O)[CH]COC(=O)C=CBr + [H], 93.9
- C-H: [CH2]C(=O)CCOC(=O)C=CBr + [H], 96.5
- C-H: CC(=O)C[CH]OC(=O)C=CBr + [H], 98.7
- C-O: CC(=O)CC[O] + O=[C]C=CBr, 100.4
- C-C: CC(=O)CCO[C]=O + [CH]=CBr, 103.9
- C-H: CC(=O)CCOC(=O)C=[C]Br + [H], 109.5
- C-H: CC(=O)CCOC(=O)[C]=CBr + [H], 112.5